Computed forces (±9 meV/Å), one bond to hydrogen stretched or pressed. Atoms in the order of the SMILES, hydrogens last

molecule               bond    relaxed length (Å)  length (Å)  force on H, away from its neighbour (meV/Å)  energy above the relaxed shape (meV)
C/N=C(\CCl)COC(F)(F)F  C4–H16  1.084               1.193       -2724                                        164